Enthalpies of homolysis, calculated (isolated molecules, 298.15 K, some bonds left out, ±2 kJ/mol):

CON1CCC(c2ccccc2)CC1

bond	radicals formed	enthalpy of homolysis (kJ/mol)
C-H	CON1CCC(c2cc[c]cc2)CC1 + [H] (hydrogen atom)	467.2
C-H	CON1CCC(c2c[c]ccc2)CC1 + [H] (hydrogen atom)	465.4
C-H	CON1CCC(c2[c]cccc2)CC1 + [H] (hydrogen atom)	463.4
C-C	CON1CC[CH]CC1 + [c]1ccccc1 (phenyl radical)	422.6
C-H	CON1C[CH]C(c2ccccc2)CC1 + [H] (hydrogen atom)	414.0
C-H	[CH2]ON1CCC(c2ccccc2)CC1 + [H] (hydrogen atom)	398.5
C-H	CON1[CH]CC(c2ccccc2)CC1 + [H] (hydrogen atom)	392.9
C-H	CON1CC[C](c2ccccc2)CC1 + [H] (hydrogen atom)	366.1
N-O	C[O] (methoxy radical) + c1ccc(C2CC[N]CC2)cc1	228.8
C-O	[CH3] (methyl radical) + [O]N1CCC(c2ccccc2)CC1	221.9

CS(=O)(=O)C1CCN(Br)CC1

bond	radicals formed	enthalpy of homolysis (kJ/mol)
C-H	[CH2]S(=O)(=O)C1CCN(Br)CC1 + [H] (hydrogen atom)	436.9
C-H	CS(=O)(=O)C1[CH]CN(Br)CC1 + [H] (hydrogen atom)	420.1
C-H	CS(=O)(=O)[C]1CCN(Br)CC1 + [H] (hydrogen atom)	408.0
C-S	C[S](=O)=O + BrN1CC[CH]CC1	298.8
C-S	[CH3] (methyl radical) + O=[S](=O)C1CCN(Br)CC1	298.7
Br-N	CS(=O)(=O)C1CC[N]CC1 + [Br] (bromine atom)	205.0

CS(=O)(=O)C1CCN(CN)CC1

bond	radicals formed	enthalpy of homolysis (kJ/mol)
C-H	[CH2]S(=O)(=O)C1CCN(CN)CC1 + [H] (hydrogen atom)	436.7
C-H	CS(=O)(=O)C1[CH]CN(CN)CC1 + [H] (hydrogen atom)	419.6
N-H	CS(=O)(=O)C1CCN(C[NH])CC1 + [H] (hydrogen atom)	419.5
C-H	CS(=O)(=O)[C]1CCN(CN)CC1 + [H] (hydrogen atom)	407.5
C-H	CS(=O)(=O)C1CCN([CH]N)CC1 + [H] (hydrogen atom)	385.9
C-H	CS(=O)(=O)C1C[CH]N(CN)CC1 + [H] (hydrogen atom)	382.5
C-N	[CH2]N1CCC(S(C)(=O)=O)CC1 + [NH2] (amino radical)	338.1
C-N	CS(=O)(=O)C1CC[N]CC1 + [CH2]N	324.9
C-S	C[S](=O)=O + NCN1CC[CH]CC1	302.1
C-S	[CH3] (methyl radical) + NCN1CCC([S](=O)=O)CC1	297.5

CS(=O)(=O)C1CCN(CO)CC1

bond	radicals formed	enthalpy of homolysis (kJ/mol)
O-H	CS(=O)(=O)C1CCN(C[O])CC1 + [H] (hydrogen atom)	439.3
C-H	[CH2]S(=O)(=O)C1CCN(CO)CC1 + [H] (hydrogen atom)	436.8
C-H	CS(=O)(=O)C1[CH]CN(CO)CC1 + [H] (hydrogen atom)	416.7
C-H	CS(=O)(=O)[C]1CCN(CO)CC1 + [H] (hydrogen atom)	407.5
C-H	CS(=O)(=O)C1CCN([CH]O)CC1 + [H] (hydrogen atom)	398.2
C-H	CS(=O)(=O)C1C[CH]N(CO)CC1 + [H] (hydrogen atom)	389.8
C-O	[CH2]N1CCC(S(C)(=O)=O)CC1 + [OH] (hydroxyl radical)	379.3
C-N	CS(=O)(=O)C1CC[N]CC1 + [CH2]O	348.2
C-S	C[S](=O)=O + OCN1CC[CH]CC1	301.6
C-S	[CH3] (methyl radical) + O=[S](=O)C1CCN(CO)CC1	297.6